**Enthalpies of homolysis, computed (isolated molecules, 298.15 K, ±0.5 kcal/mol)**

CC(=O)SCC(F)(F)F

bond: radicals formed; enthalpy of homolysis (kcal/mol)
C-C: [CH3] (methyl radical) + O=[C]SCC(F)(F)F; 84.5
C-S: C[C]=O (acetyl radical) + FC(F)(F)C[S]; 75.6
C-S: CC(=O)[S] + [CH2]C(F)(F)F; 77.6
C-C: [CH2]SC(C)=O + F[C](F)F; 92.4
C-F: CC(=O)SC[C](F)F + [F] (fluorine atom); 126.0
C-H: [CH2]C(=O)SCC(F)(F)F + [H] (hydrogen atom); 97.4
C-H: CC(=O)S[CH]C(F)(F)F + [H] (hydrogen atom); 96.9

CC(=O)SCC(F)F

C-C: [CH3] (methyl radical) + O=[C]SCC(F)F; 85.0
C-S: C[C]=O (acetyl radical) + FC(F)C[S]; 76.0
C-S: CC(=O)[S] + [CH2]C(F)F; 78.6
C-C: [CH2]SC(C)=O + F[CH]F; 88.8
C-F: CC(=O)SC[CH]F + [F] (fluorine atom); 119.3
C-H: [CH2]C(=O)SCC(F)F + [H] (hydrogen atom); 97.1
C-H: CC(=O)S[CH]C(F)F + [H] (hydrogen atom); 97.0
C-H: CC(=O)SC[C](F)F + [H] (hydrogen atom); 101.5

CC(=O)SCC1CCC1

C-C: [CH3] (methyl radical) + O=[C]SCC1CCC1; 83.2
C-S: C[C]=O (acetyl radical) + [S]CC1CCC1; 75.9
C-S: CC(=O)[S] + [CH2]C1CCC1; 77.5
C-C: [CH2]SC(C)=O + [CH]1CCC1; 85.5
C-H: [CH2]C(=O)SCC1CCC1 + [H] (hydrogen atom); 97.0
C-H: CC(=O)S[CH]C1CCC1 + [H] (hydrogen atom); 94.3
C-H: CC(=O)SC[C]1CCC1 + [H] (hydrogen atom); 97.1
C-H: CC(=O)SCC1[CH]CC1 + [H] (hydrogen atom); 100.5
C-H: CC(=O)SCC1C[CH]C1 + [H] (hydrogen atom); 100.0

CC(=O)SCCC#N

C-C: [CH3] (methyl radical) + N#CCCS[C]=O; 85.5
C-S: C[C]=O (acetyl radical) + N#CCC[S]; 76.1
C-S: CC(=O)[S] + [CH2]CC#N; 78.0
C-C: [CH2]SC(C)=O + [CH2]C#N; 76.9
C-C: [CH2]CSC(C)=O + [C]#N; 119.4
C-H: [CH2]C(=O)SCCC#N + [H] (hydrogen atom); 97.0
C-H: CC(=O)S[CH]CC#N + [H] (hydrogen atom); 97.0
C-H: CC(=O)SC[CH]C#N + [H] (hydrogen atom); 92.6

CC(=O)SCCF

C-C: [CH3] (methyl radical) + O=[C]SCCF; 84.3
C-S: C[C]=O (acetyl radical) + FCC[S]; 75.5
C-S: CC(=O)[S] + [CH2]CF; 77.9
C-C: [CH2]SC(C)=O + [CH2]F; 85.8
C-F: [CH2]CSC(C)=O + [F] (fluorine atom); 111.6
C-H: [CH2]C(=O)SCCF + [H] (hydrogen atom); 97.1
C-H: CC(=O)S[CH]CF + [H] (hydrogen atom); 95.6
C-H: CC(=O)SC[CH]F + [H] (hydrogen atom); 98.4